Distorted molecules, computed positions (Å) and forces (meV/Å, ±9). Atoms in the order of the SMILES, hydrogens last

CCOC(=O)/C=C/c1ccco1:

Energy above the relaxed shape: 476 meV

22
positions, forces
C 3.823 -2.215 -1.242 -2986 -370 -418
C 2.803 -1.175 -1.826 2746 -383 4070
O 1.835 -1.014 -0.766 -336 906 -538
C 0.901 -0.079 -1.062 -278 335 -2203
O 0.846 0.495 -2.162 251 -885 2138
C -0.077 0.064 0.017 459 -452 779
C -1.106 0.905 -0.078 -131 398 -623
C -2.118 1.140 0.907 -295 -282 -258
C -3.236 1.939 0.892 1109 -174 152
C -3.822 1.747 2.177 -2124 1470 55
C -3.101 0.856 2.860 1501 -1182 -1002
O -2.039 0.426 2.052 -652 449 1045
H 4.574 -2.400 -1.952 1001 -378 -1008
H 3.231 -3.163 -1.055 950 989 -41
H 4.281 -1.863 -0.346 85 257 661
H 3.323 -0.252 -1.998 -47 586 -151
H 2.354 -1.498 -2.666 -1533 -1076 -2776
H 0.089 -0.539 0.902 -42 75 -79
H -1.185 1.457 -1.003 -119 172 -68
H -3.465 2.623 0.086 -252 -132 289
H -4.739 2.241 2.546 780 -424 -262
H -3.183 0.334 3.788 -84 99 239

C=CCC[C@H](O)C=O:

Energy above the relaxed shape: 316 meV

18
positions, forces
C -0.091 -1.403 -2.235 774 -2199 -582
C -0.846 -0.479 -1.687 -106 2632 -2412
C -1.331 -0.450 -0.339 -1431 -844 3069
C -0.673 0.630 0.559 -789 835 -132
C 0.794 0.376 0.796 -313 -1046 -374
O 0.937 -0.842 1.471 414 -209 587
C 1.439 1.468 1.536 -713 1005 -667
O 1.987 1.287 2.578 856 -100 1305
H 0.225 -1.419 -3.293 -201 286 810
H 0.144 -2.321 -1.649 -44 813 -479
H -1.107 0.447 -2.319 374 -1401 910
H -2.438 -0.272 -0.348 837 -5 64
H -1.203 -1.442 0.191 12 939 -699
H -1.156 0.725 1.554 35 -349 -595
H -0.804 1.616 0.075 114 -262 72
H 1.290 0.305 -0.164 253 19 -514
H 1.470 -0.655 2.266 -233 -71 -379
H 1.332 2.477 1.095 160 -43 16

CO[C@H](Cl)CP(C)C:

Energy above the relaxed shape: 5944 meV

20
positions, forces
C -1.877 2.042 -1.457 -1843 -1491 573
O -1.414 1.050 -0.519 3092 -2387 -3792
C -0.616 -0.072 -1.391 -12492 -2365 11242
Cl -2.189 -1.049 -2.210 1736 930 408
C -0.020 -0.945 -0.454 752 -3708 1981
P 1.316 -0.055 0.482 3345 -2064 -5399
C 2.007 -1.557 1.158 9943 1109 -2753
C 0.566 0.532 1.799 4552 -859 6758
H -1.252 2.282 -2.282 1465 515 -72
H -2.094 2.822 -0.754 -387 969 -521
H -2.761 1.648 -2.023 160 393 1006
H -0.144 0.199 -2.086 6552 4666 -9990
H 0.488 -1.806 -1.065 -767 1460 1262
H -0.723 -1.456 0.363 1067 1178 -2087
H 2.721 -2.355 0.408 -2445 2595 1579
H 1.557 -2.162 1.749 -3915 -3773 3710
H 3.061 -1.296 1.932 -3017 -180 -2118
H 1.315 1.041 2.539 -684 -831 -1518
H 0.161 -0.157 2.431 -1646 -2065 1473
H -0.024 1.235 1.625 -5470 5907 -1742

CC(C)C/C=C\P(=O)(O)O:

Energy above the relaxed shape: 10660 meV

23
positions, forces
C 0.250 1.485 1.064 3955 -6765 -1492
C -1.028 1.392 0.159 546 1552 14259
C -1.312 2.661 -0.313 3013 5419 -3906
C -1.077 0.141 -0.368 -3061 -140 -6176
C -1.047 -1.153 0.180 -4601 786 2088
C -0.231 -2.113 0.308 7991 9861 -8327
P 1.556 -1.881 -0.448 -7153 -4383 4207
O 1.801 -0.833 -1.266 1484 8259 -5607
O 2.470 -2.078 0.713 -19043 556 11134
O 1.776 -3.184 -1.152 611 -4786 -1549
H 0.501 0.375 1.775 -1263 3436 -1893
H 1.400 1.454 0.537 -3097 -339 -115
H 0.555 2.263 1.597 -371 3633 2919
H -1.975 1.290 1.295 1867 255 -2419
H -1.203 3.672 0.268 101 -2583 -18
H -2.198 2.820 -0.812 -2226 -177 -1283
H -0.467 2.820 -1.141 -1531 98 1002
H -1.991 0.429 -1.006 623 -2167 -61
H -0.279 0.259 -0.967 2941 -401 -3282
H -2.000 -1.390 0.579 -1191 -207 783
H -0.279 -2.844 0.782 -1658 -11576 7188
H 3.177 -2.100 0.449 22250 -784 -7125
H 1.798 -3.334 -2.088 -188 451 -329